Conformers (calculated, isolated molecules, atoms numbered as in the SMILES, hydrogens last, ±0.004 eV):

**FC(F)[C@@H]1CCCC[C@H](F)C1**

conformer: shape; relative energy (eV)
1: F1-C2-C4-C5 -172°; 0.000
2: F1-C2-C4-C5 -178°; 0.018
3: F1-C2-C4-C5 58°; 0.120

**CS[C@@]1(NC(C)=O)Oc2c[nH]cc2[C@]1(C)C(F)(F)F**

conformer: shape | relative energy (eV)
1: C1-S2-C3-N4 -53°; S2-C3-N4-C5 -57°; C3-N4-C5-C6 -175°; C13-C14-C16-F17 -59° | 0.000
2: C1-S2-C3-N4 -154°; S2-C3-N4-C5 -50°; C3-N4-C5-C6 177°; C13-C14-C16-F17 -59° | 0.092
3: C1-S2-C3-N4 -54°; S2-C3-N4-C5 -50°; C3-N4-C5-C6 6°; C13-C14-C16-F17 61° | 0.136
4: C1-S2-C3-N4 -61°; S2-C3-N4-C5 137°; C3-N4-C5-C6 -7°; C13-C14-C16-F17 -58° | 0.137

**C=Cc1cc(C=O)no1**

1: C1-C2-C3-C4 -180°; C4-C5-C6-O7 0° | 0.000
2: C1-C2-C3-C4 0°; C4-C5-C6-O7 0° | 0.033
3: C1-C2-C3-C4 -180°; C4-C5-C6-O7 -180° | 0.198
4: C1-C2-C3-C4 0°; C4-C5-C6-O7 -179° | 0.231

**C=C[C@@H](O/C=C\[Si](C)(C)C)c1ccc(N)cc1**

1: C1-C2-C3-O4 -132°; C2-C3-O4-C5 -170°; C3-O4-C5-C6 -169°; C5-C6-Si7-C8 54°; C2-C3-C11-C12 101° | 0.000
2: C1-C2-C3-O4 -2°; C2-C3-O4-C5 -175°; C3-O4-C5-C6 -169°; C5-C6-Si7-C8 54°; C2-C3-C11-C12 -70° | 0.000
3: C1-C2-C3-O4 -5°; C2-C3-O4-C5 -77°; C3-O4-C5-C6 173°; C5-C6-Si7-C8 -180°; C2-C3-C11-C12 -47° | 0.008
4: C1-C2-C3-O4 122°; C2-C3-O4-C5 -174°; C3-O4-C5-C6 -169°; C5-C6-Si7-C8 175°; C2-C3-C11-C12 99° | 0.021
5: C1-C2-C3-O4 122°; C2-C3-O4-C5 -71°; C3-O4-C5-C6 170°; C5-C6-Si7-C8 58°; C2-C3-C11-C12 95° | 0.031

**C[C@@H]1O[C@@]23CN(CN4CCCCC4)CC[C@@H]2C[C@@]13C(F)F**

1: C5-N6-C7-N8 63°; N6-C7-N8-C9 66°; C17-C18-C19-F20 -49° | 0.000
2: C5-N6-C7-N8 168°; N6-C7-N8-C9 -69°; C17-C18-C19-F20 -47° | 0.017
3: C5-N6-C7-N8 166°; N6-C7-N8-C9 169°; C17-C18-C19-F20 -48° | 0.028
4: C5-N6-C7-N8 169°; N6-C7-N8-C9 -69°; C17-C18-C19-F20 -157° | 0.063
5: C5-N6-C7-N8 -69°; N6-C7-N8-C9 -107°; C17-C18-C19-F20 73° | 0.102

**C[C@@H]1O[C@@]23CN(CN4CCCCC4)CC[C@H]2C[C@@]13C(F)F**

1: C5-N6-C7-N8 -61°; N6-C7-N8-C9 165°; C17-C18-C19-F20 -51°; O3 on C4 axial; C18 on C4 equatorial; C7 on N6 axial; C17 on C16 equatorial; C7 on N8 equatorial | 0.000
2: C5-N6-C7-N8 163°; N6-C7-N8-C9 168°; C17-C18-C19-F20 -164°; O3 on C4 axial; C18 on C4 equatorial; C7 on N6 equatorial; C17 on C16 equatorial; C7 on N8 equatorial | 0.010
3: C5-N6-C7-N8 -155°; N6-C7-N8-C9 68°; C17-C18-C19-F20 81°; O3 on C4 axial; C18 on C4 equatorial; C7 on N6 axial; C17 on C16 equatorial; C7 on N8 equatorial | 0.035
4: C5-N6-C7-N8 113°; N6-C7-N8-C9 -62°; C17-C18-C19-F20 -50°; O3 on C4 axial; C18 on C4 equatorial; C7 on N6 equatorial; C17 on C16 equatorial; C7 on N8 equatorial | 0.050
5: C5-N6-C7-N8 113°; N6-C7-N8-C9 -63°; C17-C18-C19-F20 -164°; O3 on C4 axial; C18 on C4 equatorial; C7 on N6 equatorial; C17 on C16 equatorial; C7 on N8 equatorial | 0.088